**Calculated deprotonation enthalpies (isolated molecules, 298.15 K, from a machine-learned potential, ±2 kJ/mol)**

**O=S(=O)(O)CC(F)(F)F**

ion formed: atom, deprotonation enthalpy (kJ/mol)
- O=S(=O)([O-])CC(F)(F)F: O, 1289
- O=S(=O)(O)[CH-]C(F)(F)F: C, 1432

**O=S(=O)(O)CC1CC1**

- O=S(=O)([O-])CC1CC1: O, 1333
- O=S(=O)(O)[CH-]C1CC1: C, 1519

**O=S(=O)(O)CC1CCC1**

- O=S(=O)([O-])CC1CCC1: O, 1329
- O=S(=O)(O)[CH-]C1CCC1: C, 1516

**O=S(=O)(O)CCCO**

- O=S(=O)([O-])CCCO: O, 1316
- O=S(=O)(O)[CH-]CCO: C, 1514